Electron affinities of radicals (computed, gas phase, 298.15 K, ±2 kJ/mol)

{"radical": "CP(C)[CH]C(=O)ON=CC(F)(F)F", "anion": "CP(C)[CH-]C(=O)ON=CC(F)(F)F", "electron_affinity_kj_per_mol": 246}
{"radical": "[CH2]C(=O)ON1CCN([N+](=O)[O-])CC1", "anion": "[CH2-]C(=O)ON1CCN([N+](=O)[O-])CC1", "electron_affinity_kj_per_mol": 212}